## Reaction enthalpies from bond strengths, calculated (isolated molecules, 298.15 K, bond dissociation enthalpies in kcal/mol, ±0.5 kcal/mol)

CC(C)C1CCC(=O)CC1 + S → CC(C)S + O=C1CCCCC1; broken C-C in CC(C)C1CCC(=O)CC1 85.7, S-H in S 90.9; formed C-S in CC(C)S 73.7, C-H in O=C1CCCCC1 99.5; ΔH 176.6 - 173.2 = 3.4 kcal/mol

CC1CC(C=O)CCC1=O + ClCl → CCl + O=CC1CCC(=O)C(Cl)C1; broken C-C in CC1CC(C=O)CCC1=O 82.1, Cl-Cl in ClCl 57.8; formed C-Cl in CCl 83.6, C-Cl in O=CC1CCC(=O)C(Cl)C1 75.2; ΔH 139.9 - 158.8 = -18.9 kcal/mol

CC1CC(CN)CCC1=O + ClCl → CC1CC(CN)C(Cl)CC1=O + Cl; broken C-H in CC1CC(CN)CCC1=O 98.7, Cl-Cl in ClCl 57.8; formed C-Cl in CC1CC(CN)C(Cl)CC1=O 84.8, H-Cl in Cl 103.0; ΔH 156.5 - 187.8 = -31.3 kcal/mol